## Conformers, computed (isolated molecules, atoms numbered as in the SMILES, hydrogens last, machine-learned potential, ±0.1 kcal/mol)

### C=C/C=C(/C=O)c1ccc(C#N)cc1

| conformer | shape | energy above the lowest (kcal/mol) |
| --- | --- | --- |
| 1 | C1-C2-C3-C4 -178°; C3-C4-C5-O6 177°; C3-C4-C7-C8 -130° | 0.00 |
| 2 | C1-C2-C3-C4 -180°; C3-C4-C5-O6 0°; C3-C4-C7-C8 -90° | 3.08 |
| 3 | C1-C2-C3-C4 -32°; C3-C4-C5-O6 -175°; C3-C4-C7-C8 127° | 3.91 |
| 4 | C1-C2-C3-C4 -33°; C3-C4-C5-O6 -1°; C3-C4-C7-C8 126° | 5.97 |

### CN/C(=N/O)c1cnc(N)c(/N=N/C2CCCCC2)c1SC

| conformer | shape | energy above the lowest (kcal/mol) |
| --- | --- | --- |
| 1 | C1-N2-C3-N4 12°; C3-N4-O5-H27 -179°; N2-C3-C6-C7 -116°; N8-C9-N10-H29 -162°; C9-C11-N12-N13 152°; N13 on C14 equatorial | 0.00 |
| 2 | C1-N2-C3-N4 15°; C3-N4-O5-H27 -179°; N2-C3-C6-C7 -101°; N8-C9-N10-H29 3°; C9-C11-N12-N13 -4°; N13 on C14 equatorial; hydrogen bond N10-H···N13 1.94 Å | 0.34 |
| 3 | C1-N2-C3-N4 9°; C3-N4-O5-H27 178°; N2-C3-C6-C7 90°; N8-C9-N10-H29 -2°; C9-C11-N12-N13 1°; N13 on C14 equatorial; hydrogen bond N10-H···N13 1.94 Å | 0.89 |
| 4 | C1-N2-C3-N4 -10°; C3-N4-O5-H27 -176°; N2-C3-C6-C7 58°; N8-C9-N10-H29 176°; C9-C11-N12-N13 -7°; N13 on C14 equatorial; hydrogen bond N10-H···N13 1.93 Å | 1.22 |
| 5 | C1-N2-C3-N4 -15°; C3-N4-O5-H27 175°; N2-C3-C6-C7 91°; N8-C9-N10-H29 -160°; C9-C11-N12-N13 141°; N13 on C14 equatorial | 2.18 |

### CN/C(=N\O)c1cnc(N)c(/N=N/C2CCCCC2)c1SC

| conformer | shape | energy above the lowest (kcal/mol) |
| --- | --- | --- |
| 1 | C1-N2-C3-N4 -156°; C3-N4-O5-H27 179°; N2-C3-C6-C7 -114°; N8-C9-N10-H29 179°; C9-C11-N12-N13 6°; N13 on C14 equatorial; hydrogen bond N10-H···N13 1.94 Å | 0.00 |
| 2 | C1-N2-C3-N4 -154°; C3-N4-O5-H27 178°; N2-C3-C6-C7 -121°; N8-C9-N10-H29 -20°; C9-C11-N12-N13 152°; N13 on C14 equatorial | 0.75 |
| 3 | C1-N2-C3-N4 160°; C3-N4-O5-H27 -178°; N2-C3-C6-C7 -89°; N8-C9-N10-H29 -173°; C9-C11-N12-N13 7°; N13 on C14 equatorial; hydrogen bond N10-H···N13 1.94 Å | 1.18 |
| 4 | C1-N2-C3-N4 -157°; C3-N4-O5-H27 178°; N2-C3-C6-C7 -114°; N8-C9-N10-H29 178°; C9-C11-N12-N13 3°; N13 on C14 axial; hydrogen bond N10-H···N13 1.95 Å | 1.27 |
| 5 | C1-N2-C3-N4 -167°; C3-N4-O5-H27 -180°; N2-C3-C6-C7 -112°; N8-C9-N10-H29 174°; C9-C11-N12-N13 2°; N13 on C14 equatorial; hydrogen bond N10-H···N13 1.94 Å | 3.16 |

### CC[P@](C)Cc1nnsn1

| conformer | shape | energy above the lowest (kcal/mol) |
| --- | --- | --- |
| 1 | C1-C2-P3-C4 173°; C2-P3-C5-C6 51°; P3-C5-C6-N7 -88° | 0.00 |
| 2 | C1-C2-P3-C4 -78°; C2-P3-C5-C6 51°; P3-C5-C6-N7 -89° | 0.57 |
| 3 | C1-C2-P3-C4 -73°; C2-P3-C5-C6 177°; P3-C5-C6-N7 -87° | 1.42 |
| 4 | C1-C2-P3-C4 -77°; C2-P3-C5-C6 -77°; P3-C5-C6-N7 87° | 1.45 |
| 5 | C1-C2-P3-C4 176°; C2-P3-C5-C6 176°; P3-C5-C6-N7 -88° | 1.46 |